Enthalpies of isomers, calculated (gas phase, 298.15 K, machine-learned potential, ±0.3 kcal/mol)

**C13H14F5NO**

isomer: enthalpy above the lowest of these (kcal/mol)
O=C(c1ccc[nH]1)[C@]1(C(F)F)CCC[C@@H](C(F)(F)F)C1: 0.0
O=C(c1ccc[nH]1)[C@]1(C(F)F)CCC[C@H](C(F)(F)F)C1: 2.4

**C9H8F2**

FC(F)/C=C/c1ccccc1: 0.0
FC(F)/C=C\c1ccccc1: 2.0